Bonds broken and formed (computed, isolated molecules, 298.15 K, bond dissociation enthalpies in kcal/mol, ±0.6 kcal/mol)

C#CCC(=O)CCC(=O)O + Br → C#CCC(=O)CCBr + O=CO: ΔH 12.9 kcal/mol
  broken: C-C in C#CCC(=O)CCC(=O)O 94.5, Br-H in Br 87.2
  formed: C-Br in C#CCC(=O)CCBr 70.4, C-H in O=CO 98.4

O=C(NC=Cc1ncccc1C=NO)C1CCCCCC1 + C → Cc1cccnc1C=CNC(=O)C1CCCCCC1 + C=NO: ΔH 6.3 kcal/mol
  broken: C-C in O=C(NC=Cc1ncccc1C=NO)C1CCCCCC1 115.5, C-H in C 104.7
  formed: C-C in Cc1cccnc1C=CNC(=O)C1CCCCCC1 108.6, C-H in C=NO 105.3